# Calculated vibrations (gas phase, harmonic)

## CCc1cc2cccc(C(C)=O)c2[nH]1, C12H13NO

Frequencies (harmonic, cm-1): 46, 73, 121, 128, 136, 154, 207, 243, 258, 308, 317, 363, 455, 456, 474, 566, 581, 584, 596, 636, 640, 666, 729, 757, 774, 803, 819, 869, 919, 934, 968, 977, 1012, 1030, 1048, 1086, 1091, 1115, 1153, 1165, 1205, 1219, 1297, 1299, 1323, 1331, 1366, 1399, 1406, 1418, 1446, 1478, 1485, 1487, 1494, 1507, 1516, 1530, 1599, 1639, 1651, 1710, 3027, 3047, 3050, 3058, 3122, 3123, 3128, 3164, 3182, 3194, 3208, 3258, 3636
Zero-point energy: 588 kJ/mol
Entropy at 298.15 K (vibrations below 60 cm^-1 counted as 60): 463.4 J/(mol K)
Rotational constants (GHz): 1.217, 0.486, 0.350

## CCc1cc2cccc(C(N)=O)c2[nH]1, C11H12N2O

Frequencies (harmonic, cm-1): 45, 56, 118, 130, 137, 210, 243, 257, 310, 318, 326, 371, 450, 473, 476, 542, 573, 585, 598, 621, 641, 670, 738, 748, 752, 782, 810, 828, 879, 907, 968, 972, 991, 1030, 1077, 1091, 1107, 1115, 1168, 1175, 1208, 1241, 1296, 1311, 1331, 1347, 1403, 1412, 1420, 1448, 1483, 1493, 1507, 1516, 1532, 1600, 1620, 1644, 1656, 1727, 3027, 3046, 3058, 3123, 3128, 3179, 3187, 3205, 3258, 3610, 3627, 3744
Zero-point energy: 560 kJ/mol
Entropy at 298.15 K (vibrations below 60 cm^-1 counted as 60): 459.5 J/(mol K)
Rotational constants (GHz): 1.207, 0.493, 0.352

## CCc1cc2cccc(C=O)c2[nH]1, C11H11NO

Frequencies (harmonic, cm-1): 43, 92, 131, 149, 201, 214, 222, 302, 304, 374, 414, 472, 508, 554, 580, 594, 598, 669, 700, 758, 764, 778, 793, 815, 893, 919, 962, 978, 1014, 1020, 1067, 1075, 1079, 1097, 1167, 1195, 1221, 1259, 1290, 1321, 1353, 1367, 1387, 1413, 1419, 1448, 1488, 1496, 1507, 1511, 1529, 1603, 1641, 1657, 1720, 2952, 3037, 3043, 3095, 3122, 3128, 3176, 3186, 3206, 3250, 3638
Zero-point energy: 514 kJ/mol
Entropy at 298.15 K (vibrations below 60 cm^-1 counted as 60): 432.9 J/(mol K)
Rotational constants (GHz): 1.272, 0.650, 0.445

## CCc1cc2cccc(NC(C)=O)c2[nH]1, C12H14N2O

Frequencies (harmonic, cm-1): 41, 53, 56, 88, 91, 141, 194, 213, 229, 265, 288, 329, 340, 390, 500, 510, 530, 550, 569, 592, 616, 624, 633, 686, 703, 742, 763, 782, 795, 811, 880, 889, 963, 964, 972, 1012, 1025, 1060, 1077, 1080, 1093, 1098, 1170, 1188, 1249, 1269, 1282, 1291, 1318, 1354, 1375, 1392, 1409, 1420, 1457, 1469, 1479, 1491, 1500, 1508, 1511, 1533, 1568, 1609, 1633, 1672, 1738, 3037, 3041, 3057, 3092, 3118, 3125, 3137, 3156, 3168, 3188, 3205, 3247, 3549, 3635
Zero-point energy: 633 kJ/mol
Entropy at 298.15 K (vibrations below 60 cm^-1 counted as 60): 494.6 J/(mol K)
Rotational constants (GHz): 0.715, 0.554, 0.322

## CCc1cc2cccc(OC(C)=O)c2[nH]1, C12H13NO2

Frequencies (harmonic, cm-1): 45, 49, 69, 80, 115, 122, 166, 224, 239, 251, 286, 319, 334, 410, 466, 499, 535, 545, 583, 591, 609, 618, 637, 690, 742, 755, 776, 801, 819, 880, 894, 938, 968, 969, 1012, 1033, 1063, 1071, 1084, 1094, 1114, 1168, 1182, 1231, 1258, 1282, 1296, 1306, 1337, 1364, 1405, 1411, 1419, 1446, 1480, 1482, 1488, 1493, 1506, 1516, 1535, 1608, 1635, 1673, 1797, 3024, 3046, 3057, 3068, 3123, 3128, 3144, 3184, 3187, 3200, 3212, 3254, 3639
Zero-point energy: 599 kJ/mol
Entropy at 298.15 K (vibrations below 60 cm^-1 counted as 60): 493.8 J/(mol K)
Rotational constants (GHz): 0.859, 0.464, 0.311

## CCc1cccc2cc(C(C)=O)[nH]c12, C12H13NO

Frequencies (harmonic, cm-1): 57, 64, 87, 92, 122, 133, 197, 240, 260, 271, 328, 355, 412, 492, 507, 543, 551, 574, 591, 612, 633, 682, 720, 760, 783, 795, 830, 870, 911, 954, 958, 975, 996, 1024, 1048, 1075, 1094, 1099, 1125, 1183, 1204, 1250, 1269, 1285, 1342, 1362, 1368, 1389, 1410, 1416, 1455, 1465, 1477, 1485, 1498, 1504, 1516, 1537, 1577, 1638, 1659, 1720, 3026, 3040, 3050, 3082, 3117, 3122, 3123, 3168, 3171, 3187, 3204, 3250, 3659
Zero-point energy: 586 kJ/mol
Entropy at 298.15 K (vibrations below 60 cm^-1 counted as 60): 473.7 J/(mol K)
Rotational constants (GHz): 1.169, 0.491, 0.357